## Computed geometry of C#CC/C(C[C@@H]1CO1)=N\O, C7H9NO2 (isolated molecules, Å, at the energy minimum)

19
C#CC/C(C[C@@H]1CO1)=N\O C7H9NO2
H -1.6880 0.2197 1.8679
C 1.0684 1.2042 -2.4375
C -0.5646 -0.7667 0.3368
H 0.6868 -1.6186 -1.1439
H 2.1599 0.7294 3.5563
N -1.2335 -1.8545 0.3270
H 0.8920 1.5485 -3.4478
C 0.0988 0.3226 -1.7935
H -2.6062 -2.7543 1.1944
C 0.5043 -0.6370 -0.7079
O 0.1559 1.7147 -1.4609
H 1.4242 -0.2793 -0.2419
C 0.3650 0.5290 2.1880
H -0.8926 1.2973 0.7092
C -0.7819 0.3811 1.2916
O -2.2248 -1.8833 1.3212
C 1.3250 0.6304 2.9088
H 2.1017 1.1683 -2.1165
H -0.7904 0.0485 -2.3513

Rotational constants (GHz): 1.665, 0.966, 0.695